Reaction energies, computed (isolated molecules, 298.15 K, ±0.04 eV):

reaction                                                                                                                     heat of reaction (eV)
fluoromethane (CF) + COCNNc1nnc(OC(F)(F)F)cc1C = COCNNc1nnc(OC(F)(F)F)cc1CF + methane (C)                                    -0.159
COCNNc1nnc(OC(F)(F)F)c([N+](=O)[O-])c1CF + water (O) = COCNNc1nnc(OC(F)(F)F)cc1CF + nitric acid (O[N+](=O)[O-])              0.691
CN=C(c1ccc(NCOC)nc1)c1ccc2ncoc2c1 + water (O) = COCNc1ccc(C(=O)c2ccc3ncoc3c2)cn1 + methylamine (CN)                          0.004
COCNc1ccc(C(O)(O)c2ccc3ncoc3c2)cn1 = COCNc1ccc(C(=O)c2ccc3ncoc3c2)cn1 + water (O)                                            0.030
COCOC(=O)n1nnc(NS(=O)(=O)C2CCN2)c1Cl + hydrogen chloride (Cl) = COCOC(=O)n1cc(NS(=O)(=O)C2CCN2)nn1 + chlorine (ClCl)         0.809
COCOC(=O)n1cc(NS(=O)(=O)C2(Cl)CCN2)nn1 + hydrogen chloride (Cl) = COCOC(=O)n1cc(NS(=O)(=O)C2CCN2)nn1 + chlorine (ClCl)       1.305
COC(Cl)OC(F)(Nc1cnn[nH]1)n1nnc(C#N)n1 + hydrogen chloride (Cl) = COCOC(F)(Nc1cnn[nH]1)n1nnc(C#N)n1 + chlorine (ClCl)         1.210
COCOC(F)(Nc1[nH]nnc1[N+](=O)[O-])n1nnc(C#N)n1 + water (O) = COCOC(F)(Nc1cnn[nH]1)n1nnc(C#N)n1 + nitric acid (O[N+](=O)[O-])  1.154
COCOC1(S(C)(=O)=O)C(Cl)CC(C)(O)C1N + hydrogen chloride (Cl) = COCOC1(S(C)(=O)=O)CCC(C)(O)C1N + chlorine (ClCl)               0.873
COCOC1(S(C)(=O)=O)CCC(C)=C1N + water (O) = COCOC1(S(C)(=O)=O)CCC(C)(O)C1N                                                    -0.312
COCOCc1snc(C(N)=O)c1C=NO = COCOCc1snc(C#N)c1C=NO + water (O)                                                                 1.150
N#Cc1nsc(COCOCCl)c1C=NO + hydrogen chloride (Cl) = COCOCc1snc(C#N)c1C=NO + chlorine (ClCl)                                   1.352
ClCOCOc1ncsn1 + hydrogen chloride (Cl) = COCOc1ncsn1 + chlorine (ClCl)                                                       1.344
COCOc1nsc([N+](=O)[O-])n1 + water (O) = COCOc1ncsn1 + nitric acid (O[N+](=O)[O-])                                            0.899